Reaction enthalpies from bond strengths (calculated, gas phase, 298.15 K, bond dissociation enthalpies in kJ/mol, from a machine-learned potential, ±2 kJ/mol):

Fc1ccccn1 (2-fluoropyridine) + BrBr (bromine) → Fc1ccc(Br)cn1 + Br (hydrogen bromide)
Broken: C-H in Fc1ccccn1 (2-fluoropyridine) 480.1, Br-Br in BrBr (bromine) 192.5
Formed: C-Br in Fc1ccc(Br)cn1 344.3, H-Br in Br (hydrogen bromide) 364.7
ΔH = 672.6 - 709.0 = -36.4 kJ/mol